Computed conformers (gas phase, atoms numbered as in the SMILES, hydrogens last, machine-learned potential, ±0.004 eV)

**CS(=O)(=O)OC[N+](=O)[O-]**

| conformer | shape | energy above the lowest (eV) |
| --- | --- | --- |
| 1 | C1-S2-O5-C6 -118°; S2-O5-C6-N7 90°; O5-C6-N7-O8 172° | 0.000 |
| 2 | C1-S2-O5-C6 -179°; S2-O5-C6-N7 -180°; O5-C6-N7-O8 90° | 0.272 |

**COc1ccc(C(=O)C(=O)[N+](=O)[O-])cc1**

| conformer | shape | energy above the lowest (eV) |
| --- | --- | --- |
| 1 | C1-O2-C3-C4 180°; C5-C6-C7-O8 2°; C6-C7-C9-O10 52°; C7-C9-N11-O12 47° | 0.000 |
| 2 | C1-O2-C3-C4 179°; C5-C6-C7-O8 -179°; C6-C7-C9-O10 54°; C7-C9-N11-O12 -139° | 0.007 |

**C=C([SiH3])/C=C/F**

| conformer | shape | energy above the lowest (eV) |
| --- | --- | --- |
| 1 | C1-C2-C4-C5 -180° | 0.000 |
| 2 | C1-C2-C4-C5 47° | 0.102 |

**CSc1cccc(/C=C\CC(F)(F)F)c1**

| conformer | shape | energy above the lowest (eV) |
| --- | --- | --- |
| 1 | C1-S2-C3-C4 -180°; C6-C7-C8-C9 135°; C8-C9-C10-C11 116°; C9-C10-C11-F12 177° | 0.000 |
| 2 | C1-S2-C3-C4 -176°; C6-C7-C8-C9 137°; C8-C9-C10-C11 115°; C9-C10-C11-F12 -62° | 0.000 |
| 3 | C1-S2-C3-C4 2°; C6-C7-C8-C9 -48°; C8-C9-C10-C11 118°; C9-C10-C11-F12 -63° | 0.034 |
| 4 | C1-S2-C3-C4 0°; C6-C7-C8-C9 140°; C8-C9-C10-C11 -137°; C9-C10-C11-F12 -59° | 0.044 |

**NCc1ccc(C(N)=O)c2nnncc12**

| conformer | shape | energy above the lowest (eV) |
| --- | --- | --- |
| 1 | H16-N1-C2-C3 180°; N1-C2-C3-C4 118°; C5-C6-C7-N8 -179°; C6-C7-N8-H22 -1°; hydrogen bond N8-H···N11 1.95 Å | 0.000 |
| 2 | H16-N1-C2-C3 -75°; N1-C2-C3-C4 -8°; C5-C6-C7-N8 179°; C6-C7-N8-H22 179°; hydrogen bond N8-H···N11 1.96 Å | 0.040 |
| 3 | H16-N1-C2-C3 60°; N1-C2-C3-C4 102°; C5-C6-C7-N8 178°; C6-C7-N8-H22 179°; hydrogen bond N8-H···N11 1.96 Å | 0.056 |
| 4 | H16-N1-C2-C3 60°; N1-C2-C3-C4 0°; C5-C6-C7-N8 -180°; C6-C7-N8-H22 -179°; hydrogen bond N8-H···N11 1.96 Å | 0.057 |

**C=C(CO/C=C\C(C)(C)C)c1ccc(C)cc1**

| conformer | shape | energy above the lowest (eV) |
| --- | --- | --- |
| 1 | C1-C2-C3-O4 133°; C2-C3-O4-C5 -66°; C3-O4-C5-C6 152°; C5-C6-C7-C8 27°; C1-C2-C11-C12 -30° | 0.000 |
| 2 | C1-C2-C3-O4 -132°; C2-C3-O4-C5 66°; C3-O4-C5-C6 -152°; C5-C6-C7-C8 95°; C1-C2-C11-C12 -152° | 0.001 |
| 3 | C1-C2-C3-O4 127°; C2-C3-O4-C5 -67°; C3-O4-C5-C6 154°; C5-C6-C7-C8 -149°; C1-C2-C11-C12 -39° | 0.013 |
| 4 | C1-C2-C3-O4 129°; C2-C3-O4-C5 -65°; C3-O4-C5-C6 152°; C5-C6-C7-C8 -116°; C1-C2-C11-C12 142° | 0.014 |